A molecule relaxed and distorted, computed positions (Å). Atoms in the order of the SMILES, hydrogens last

**C=C(/C=C/CO)C(C)C**

Relaxed:
Positions:
C1 -1.053 -0.018 -2.072
C2 -0.403 -0.022 -0.898
C3 -0.619 1.101 0.019
C4 -0.025 1.295 1.203
C5 -0.291 2.490 2.058
O6 0.893 3.245 2.299
C7 0.522 -1.139 -0.474
C8 -0.160 -2.030 0.569
C9 1.021 -1.992 -1.634
H10 -0.931 -0.803 -2.804
H11 -1.729 0.788 -2.323
H12 -1.336 1.844 -0.319
H13 0.706 0.591 1.585
H14 -1.066 3.112 1.601
H15 -0.640 2.189 3.045
H16 1.274 3.461 1.446
H17 1.395 -0.676 -0.006
H18 0.537 -2.778 0.948
H19 -0.537 -1.454 1.411
H20 -1.003 -2.551 0.113
H21 1.491 -1.384 -2.405
H22 0.204 -2.553 -2.089
H23 1.752 -2.715 -1.273

1.145 eV higher:
Positions:
C1 -1.066 -0.034 -2.064
C2 -0.430 -0.014 -0.875
C3 -0.641 1.025 0.008
C4 -0.032 1.266 1.170
C5 -0.230 2.491 2.116
O6 0.927 3.178 2.304
C7 0.569 -1.133 -0.454
C8 -0.080 -2.025 0.548
C9 1.037 -1.981 -1.677
H10 -0.984 -0.884 -2.767
H11 -1.716 0.801 -2.310
H12 -1.355 1.859 -0.308
H13 0.689 0.663 1.565
H14 -1.103 3.093 1.616
H15 -0.692 2.216 3.019
H16 1.292 3.505 1.393
H17 1.357 -0.650 0.000
H18 0.559 -2.753 0.914
H19 -0.470 -1.482 1.370
H20 -1.010 -2.519 0.111
H21 1.455 -1.360 -2.440
H22 0.135 -2.579 -2.089
H23 1.750 -2.726 -1.274